Torsional profiles of C#CC/C(C)=N/C (computed, isolated molecules, the rest relaxed at each angle, atoms numbered as in the SMILES, hydrogens last, ±0.1 kcal/mol)

{"c2_c3_c4_c5_angle_degrees": -165, "torsional_energy_kcal_per_mol": 2.2}
{"c2_c3_c4_c5_angle_degrees": -150, "torsional_energy_kcal_per_mol": 2.9}
{"c2_c3_c4_c5_angle_degrees": -135, "torsional_energy_kcal_per_mol": 3.3}
{"c2_c3_c4_c5_angle_degrees": -120, "torsional_energy_kcal_per_mol": 3.7}
{"c2_c3_c4_c5_angle_degrees": -105, "torsional_energy_kcal_per_mol": 2.5}
{"c2_c3_c4_c5_angle_degrees": -90, "torsional_energy_kcal_per_mol": 1.4}
{"c2_c3_c4_c5_angle_degrees": -75, "torsional_energy_kcal_per_mol": 0.5}
{"c2_c3_c4_c5_angle_degrees": -60, "torsional_energy_kcal_per_mol": 0.0}
{"c2_c3_c4_c5_angle_degrees": -45, "torsional_energy_kcal_per_mol": 0.1}
{"c2_c3_c4_c5_angle_degrees": -30, "torsional_energy_kcal_per_mol": 0.8}
{"c2_c3_c4_c5_angle_degrees": -15, "torsional_energy_kcal_per_mol": 1.6}
{"c2_c3_c4_c5_angle_degrees": 0, "torsional_energy_kcal_per_mol": 2.1}
{"c2_c3_c4_c5_angle_degrees": 15, "torsional_energy_kcal_per_mol": 1.6}
{"c2_c3_c4_c5_angle_degrees": 30, "torsional_energy_kcal_per_mol": 0.8}
{"c2_c3_c4_c5_angle_degrees": 45, "torsional_energy_kcal_per_mol": 0.1}
{"c2_c3_c4_c5_angle_degrees": 60, "torsional_energy_kcal_per_mol": 0.0}
{"c2_c3_c4_c5_angle_degrees": 75, "torsional_energy_kcal_per_mol": 0.5}
{"c2_c3_c4_c5_angle_degrees": 90, "torsional_energy_kcal_per_mol": 1.4}
{"c2_c3_c4_c5_angle_degrees": 105, "torsional_energy_kcal_per_mol": 2.5}
{"c2_c3_c4_c5_angle_degrees": 120, "torsional_energy_kcal_per_mol": 3.7}
{"c2_c3_c4_c5_angle_degrees": 135, "torsional_energy_kcal_per_mol": 3.3}
{"c2_c3_c4_c5_angle_degrees": 150, "torsional_energy_kcal_per_mol": 2.9}
{"c2_c3_c4_c5_angle_degrees": 165, "torsional_energy_kcal_per_mol": 2.2}
{"c2_c3_c4_c5_angle_degrees": 180, "torsional_energy_kcal_per_mol": 2.0}